Calculated isomers of C8H12O4 (gas phase, 298.15 K, machine-learned potential, ±0.9 kJ/mol):

isomer,relative enthalpy (kJ/mol)
CO/C=C/C(=O)OCCC(C)=O,0.0
CO/C=C\C(=O)OCCC(C)=O,21.9